Conformers of COCCCCc1ccc(Cl)cc1 (calculated, isolated molecules, atoms numbered as in the SMILES, hydrogens last, from a machine-learned potential, ±0.1 kcal/mol)

conformer: shape | ΔE (kcal/mol)
1: C1-O2-C3-C4 -180°; O2-C3-C4-C5 62°; C3-C4-C5-C6 -178°; C4-C5-C6-C7 -64°; C5-C6-C7-C8 -73° | 0.00
2: C1-O2-C3-C4 -180°; O2-C3-C4-C5 -54°; C3-C4-C5-C6 -59°; C4-C5-C6-C7 -59°; C5-C6-C7-C8 114° | 0.20
3: C1-O2-C3-C4 -179°; O2-C3-C4-C5 -71°; C3-C4-C5-C6 73°; C4-C5-C6-C7 63°; C5-C6-C7-C8 -98° | 0.23
4: C1-O2-C3-C4 -179°; O2-C3-C4-C5 -55°; C3-C4-C5-C6 -58°; C4-C5-C6-C7 -176°; C5-C6-C7-C8 98° | 0.41
5: C1-O2-C3-C4 177°; O2-C3-C4-C5 -56°; C3-C4-C5-C6 -72°; C4-C5-C6-C7 69°; C5-C6-C7-C8 55° | 0.43